Computed reaction enthalpies from bond strengths (isolated molecules, 298.15 K, bond dissociation enthalpies in kJ/mol, ±2 kJ/mol)

CC(C)(C)c1ccnc(F)c1 + ammonia, N → Nc1ccnc(F)c1 + isobutane, CC(C)C; broken C-C in CC(C)(C)c1ccnc(F)c1 418, N-H in ammonia, N 449; formed C-N in Nc1ccnc(F)c1 449, C-H in isobutane, CC(C)C 405; ΔH 867 - 854 = 13 kJ/mol

O=Cc1coc([N+](=O)[O-])n1 + chlorine, ClCl → O=CCl + O=[N+]([O-])c1nc(Cl)co1; broken C-C in O=Cc1coc([N+](=O)[O-])n1 434, Cl-Cl in chlorine, ClCl 242; formed C-Cl in O=CCl 347, C-Cl in O=[N+]([O-])c1nc(Cl)co1 418; ΔH 676 - 765 = -89 kJ/mol